# Calculated proton affinities (isolated molecules, 298.15 K, ±0.5 kcal/mol)

## C=C(C=CCN)C(F)F

ion formed            atom  proton affinity (kcal/mol)
C=C(C=CC[NH3+])C(F)F  N     219.0

## NCC(O)CCc1ccccc1

ion formed             atom  proton affinity (kcal/mol)
[NH3+]CC(O)CCc1ccccc1  N     228.4

## O=P(O)(O)OP(=O)(O)OCBr

ion formed                  atom  proton affinity (kcal/mol)
O=P(O)(OCBr)OP(O)(O)=[OH+]  O     202.8
O=P(O)(O)OP(O)(=[OH+])OCBr  O     200.4
O=P(O)(O)[OH+]P(=O)(O)OCBr  O     168.7